**Geometry, calculated (isolated molecules, Å, at the energy minimum)**

NC(=O)c1ccc(O)s1, C5H5NO2S

14
NC(=O)c1ccc(O)s1 C5H5NO2S
N -0.6077 2.6446 -0.4934
C -0.8734 1.6814 0.4371
O -1.5638 1.8932 1.4188
C -0.2446 0.3710 0.2099
C 0.6371 -0.0625 -0.7439
C 1.0085 -1.4216 -0.5950
C 0.3920 -1.9861 0.4859
O 0.5571 -3.2711 0.8722
S -0.6340 -0.8862 1.3259
H -1.1482 3.4871 -0.4148
H -0.2806 2.3866 -1.4048
H 1.0284 0.5730 -1.5246
H 1.6906 -1.9592 -1.2328
H 0.0385 -3.4503 1.6596

Rotational constants (GHz): 3.597, 0.947, 0.750

C#C/C=N/OC(=O)CSC, C6H7NO2S

17
C#C/C=N/OC(=O)CSC C6H7NO2S
C 0.1631 -3.5521 3.6333
C 0.1799 -2.4990 3.0462
C 0.1722 -1.2208 2.4217
N 0.5510 -1.1246 1.2016
O 0.4580 0.2283 0.8270
C 0.7606 0.4276 -0.4961
O 1.1137 -0.4209 -1.2577
C 0.5256 1.8710 -0.8394
S -1.1885 2.1065 -1.3669
C -1.1443 1.2172 -2.9325
H 0.1574 -4.4898 4.1319
H -0.1551 -0.3533 2.9858
H 1.2061 2.1610 -1.6363
H 0.6690 2.5079 0.0296
H -2.1493 1.2763 -3.3432
H -0.4466 1.6895 -3.6204
H -0.8729 0.1755 -2.7848

Rotational constants (GHz): 3.031, 0.442, 0.431

C#C/C=N\OC(=O)CSC, C6H7NO2S

17
C#C/C=N\OC(=O)CSC C6H7NO2S
C -2.5359 -3.1965 -0.3464
C -2.4704 -2.1210 -0.8882
C -2.4310 -0.8730 -1.5736
N -1.7289 0.1529 -1.2581
O -0.9739 -0.1265 -0.1122
C -0.2113 0.9435 0.2852
O -0.2276 2.0266 -0.2161
C 0.6723 0.5147 1.4214
S 2.2444 -0.1077 0.7788
C 2.9358 1.4290 0.1416
H -2.5805 -4.1398 0.1396
H -3.0402 -0.7376 -2.4562
H 0.8467 1.3647 2.0767
H 0.2218 -0.3046 1.9755
H 2.3014 1.8527 -0.6321
H 3.0730 2.1491 0.9452
H 3.9043 1.1736 -0.2812

Rotational constants (GHz): 2.128, 0.596, 0.510

C=C(CO/C=C\Br)Cc1ccccc1, C12H13BrO

27
C=C(CO/C=C\Br)Cc1ccccc1 C12H13BrO
C 0.8594 2.7429 0.1848
C 0.6980 1.4211 0.1070
C 1.4516 0.6096 -0.9068
O 2.0672 -0.5345 -0.3061
C 3.0487 -0.2318 0.5684
C 3.4188 -1.0497 1.5507
Br 2.5555 -2.6847 1.8691
C -0.2396 0.6545 1.0033
C -1.2754 -0.1122 0.2165
C -2.3662 0.5533 -0.3437
C -3.3077 -0.1374 -1.0970
C -3.1655 -1.5063 -1.3043
C -2.0791 -2.1763 -0.7541
C -1.1389 -1.4825 0.0023
H 1.5530 3.2635 -0.4622
H 0.2958 3.3359 0.8920
H 0.7746 0.1942 -1.6508
H 2.2059 1.2198 -1.4097
H 3.5584 0.7163 0.4310
H 4.2411 -0.8224 2.2055
H 0.3407 -0.0489 1.6046
H -0.7237 1.3526 1.6867
H -2.4756 1.6195 -0.1877
H -4.1514 0.3896 -1.5203
H -3.8972 -2.0453 -1.8894
H -1.9614 -3.2392 -0.9125
H -0.2871 -2.0016 0.4228

Rotational constants (GHz): 0.753, 0.305, 0.237